Enthalpies of homolysis of C=CC1CCC(C(C)C)CC1 (computed, gas phase, 298.15 K, machine-learned potential, ±2 kJ/mol)

| bond | radicals formed | enthalpy of homolysis (kJ/mol) |
| --- | --- | --- |
| C-H | C=C[C]1CCC(C(C)C)CC1 + hydrogen atom ([H]) | 350.8 |
| C-C | C=CC1CC[CH]CC1 + isopropyl radical (C[CH]C) | 358.0 |
| C-C | C=CC1CCC([CH]C)CC1 + methyl radical ([CH3]) | 365.5 |
| C-H | C=CC1CCC([C](C)C)CC1 + hydrogen atom ([H]) | 403.2 |
| C-H | C=CC1CC[C](C(C)C)CC1 + hydrogen atom ([H]) | 405.7 |
| C-H | C=CC1C[CH]C(C(C)C)CC1 + hydrogen atom ([H]) | 412.9 |
| C-H | C=CC1[CH]CC(C(C)C)CC1 + hydrogen atom ([H]) | 415.0 |
| C-C | vinyl radical ([CH]=C) + CC(C)C1CC[CH]CC1 | 418.6 |
| C-H | [CH2]C(C)C1CCC(C=C)CC1 + hydrogen atom ([H]) | 423.8 |
| C-H | C=[C]C1CCC(C(C)C)CC1 + hydrogen atom ([H]) | 451.1 |
| C-H | [CH]=CC1CCC(C(C)C)CC1 + hydrogen atom ([H]) | 464.9 |